**Enthalpies of homolysis of CC(=O)Nc1ccc2nc(Br)[nH]c2c1, computed (isolated molecules, 298.15 K, machine-learned potential, ±0.03 eV)**

bond: radicals formed; enthalpy of homolysis (eV)
- C-C: [CH3] + O=[C]Nc1ccc2nc(Br)[nH]c2c1; 3.825
- C-N: C[C]=O + [NH]c1ccc2nc(Br)[nH]c2c1; 3.571
- C-N: CC([NH])=O + Brc1nc2cc[c]cc2[nH]1; 4.797
- C-Br: CC(=O)Nc1ccc2n[c][nH]c2c1 + [Br]; 3.623
- C-H: [CH2]C(=O)Nc1ccc2nc(Br)[nH]c2c1 + [H]; 4.240
- N-H: CC(=O)[N]c1ccc2nc(Br)[nH]c2c1 + [H]; 4.123
- C-H: CC(=O)Nc1[c]cc2nc(Br)[nH]c2c1 + [H]; 4.917
- C-H: CC(=O)Nc1c[c]c2nc(Br)[nH]c2c1 + [H]; 4.984
- N-H: CC(=O)Nc1ccc2c(c1)[N]C(Br)=N2 + [H]; 4.114
- C-H: CC(=O)Nc1[c]c2[nH]c(Br)nc2cc1 + [H]; 4.955